## Calculated bond lengths and angles (isolated molecules, atoms numbered as in the SMILES, hydrogens last)

### C=Cc1cc2ccc(CO)cc2o1

bond     length (Å)
C1=C2    1.338
C2-C3    1.444
C3:C4    1.360
C4:C5    1.436
C5:C6    1.400
C6:C7    1.383
C7:C8    1.408
C8-C9    1.505
C9-O10   1.421
C8:C11   1.390
C11:C12  1.386
C12:O13  1.362
O13:C3   1.374
C12:C5   1.396

angle      value (degrees)
C1-C2-C3   124.4
C2-C3-C4   131.0
C2-C3-O13  117.6
C4-C3-O13  111.4
C3-C4-C5   106.4
C4-C5-C6   135.9
C4-C5-C12  105.3
C6-C5-C12  118.8
C5-C6-C7   118.4
C6-C7-C8   121.8
C7-C8-C9   119.3
C7-C8-C11  120.4
C9-C8-C11  120.3
C8-C9-O10  112.7

### O=C(O)N(C(=O)O)[C@@H]1CO1

bond    length (Å)
O1=C2   1.217
C2-O3   1.331
C2-N4   1.373
N4-C5   1.432
C5=O6   1.196
C5-O7   1.318
N4-C8   1.442
C8-C9   1.452
C9-O10  1.436
O10-C8  1.408

angle      value (degrees)
O1-C2-O3   122.9
O1-C2-N4   125.3
O3-C2-N4   111.8
C2-N4-C5   122.9
C2-N4-C8   118.7
C5-N4-C8   118.2
N4-C5-O6   120.4
N4-C5-O7   115.5
O6-C5-O7   124.1
N4-C8-C9   119.0
N4-C8-O10  115.6
C9-C8-O10  60.2
C8-C9-O10  58.4
C9-O10-C8  61.4

### C[C@@H]1NCC[C@@H](OCCO)[C@H]1C#N

bond     length (Å)
C1-C2    1.516
C2-N3    1.454
N3-C4    1.458
C4-C5    1.525
C5-C6    1.523
C6-O7    1.417
O7-C8    1.418
C8-C9    1.507
C9-O10   1.414
C6-C11   1.533
C11-C12  1.464
C12#N13  1.157
C11-C2   1.547

angle       value (degrees)
C1-C2-N3    109.6
C1-C2-C11   111.4
N3-C2-C11   111.4
C2-N3-C4    113.4
N3-C4-C5    113.5
C4-C5-C6    110.5
C5-C6-O7    111.3
C5-C6-C11   109.9
O7-C6-C11   106.8
C6-O7-C8    113.6
O7-C8-C9    106.8
C8-C9-O10   111.4
C6-C11-C12  109.9
C6-C11-C2   111.4

### NC(=O)CCC(F)(F)F

bond   length (Å)
N1-C2  1.358
C2=O3  1.215
C2-C4  1.517
C4-C5  1.517
C5-C6  1.501
C6-F7  1.342
C6-F8  1.336
C6-F9  1.342

angle     value (degrees)
N1-C2-O3  122.6
N1-C2-C4  114.6
O3-C2-C4  122.8
C2-C4-C5  110.9
C4-C5-C6  111.7
C5-C6-F7  111.9
C5-C6-F8  111.6
C5-C6-F9  112.0
F7-C6-F8  107.1
F7-C6-F9  106.7
F8-C6-F9  107.1

### CS(=O)(=O)[C@@H]1CCc2nocc2C1

bond     length (Å)
C1-S2    1.767
S2=O3    1.435
S2=O4    1.434
S2-C5    1.788
C5-C6    1.533
C6-C7    1.530
C7-C8    1.493
C8:N9    1.307
N9:O10   1.394
O10:C11  1.342
C11:C12  1.354
C12-C13  1.496
C13-C5   1.532
C12:C8   1.423

angle      value (degrees)
C1-S2-O3   108.0
C1-S2-O4   107.5
C1-S2-C5   104.6
O3-S2-O4   120.0
O3-S2-C5   108.1
O4-S2-C5   107.5
S2-C5-C6   107.6
S2-C5-C13  111.6
C6-C5-C13  111.7
C5-C6-C7   110.5
C6-C7-C8   109.5
C7-C8-N9   124.3
C7-C8-C12  123.4
N9-C8-C12  112.2